Deprotonation enthalpies (computed, isolated molecules, 298.15 K, from a machine-learned potential, ±2 kJ/mol)

**NCc1cc(S)cc(C(F)(F)F)n1**

ion formed: atom; deprotonation enthalpy (kJ/mol)
- NCc1cc([S-])cc(C(F)(F)F)n1: S; 1348.2
- [NH-]Cc1cc(S)cc(C(F)(F)F)n1: N; 1591.3

**Nc1cc(F)nc(S)c1**

- Nc1cc(F)nc([S-])c1: S; 1410.4
- [NH-]c1cc(F)nc(S)c1: N; 1457.4

**Nc1cc([N+](=O)[O-])cc(S)n1**

- Nc1cc([N+](=O)[O-])cc([S-])n1: S; 1379.0
- [NH-]c1cc([N+](=O)[O-])cc(S)n1: N; 1437.5

**O=C(O)c1cc(-c2ccccc2)cc(Br)n1**

- O=C([O-])c1cc(-c2ccccc2)cc(Br)n1: O; 1415.2